Electron affinities of radicals (calculated, isolated molecules, 298.15 K, machine-learned potential, ±0.02 eV)

radical	anion	electron affinity (eV)
C#CCCC(=O)OC(C)C[CH]C#N	C#CCCC(=O)OC(C)C[CH-]C#N	1.716
C#CC[CH]C(=O)OC(C)CCC#N	C#CC[CH-]C(=O)OC(C)CCC#N	2.208
[C]#CCCC(=O)OC(C)CCC#N	[C-]#CCCC(=O)OC(C)CCC#N	3.417